**Calculated conformers (isolated molecules, atoms numbered as in the SMILES, hydrogens last, from a machine-learned potential, ±0.4 kJ/mol)**

CC#Cc1ccc(OC(F)(F)F)s1

conformer  shape                               energy above the lowest (kJ/mol)
1          C6-C7-O8-C9 0°; C7-O8-C9-F10 180°   0.0
2          C6-C7-O8-C9 178°; C7-O8-C9-F10 61°  4.2

COC(=O)[C@@H]1CO[C@@H](NS(=O)(=O)[C@]2(Br)CCCO[C@@H]2CN)CCS1

conformer  shape                                                                                                                                                                                        energy above the lowest (kJ/mol)
1          C1-O2-C3-O4 -2°; O2-C3-C5-C6 -65°; O7-C8-N9-S10 -83°; C8-N9-S10-O11 -163°; N9-S10-C13-Br14 44°; S10 on C13 equatorial; Br14 on C13 axial; C20 on C19 axial                                   0.0
2          C1-O2-C3-O4 -1°; O2-C3-C5-C6 75°; O7-C8-N9-S10 -79°; C8-N9-S10-O11 139°; N9-S10-C13-Br14 56°; S10 on C13 equatorial; Br14 on C13 axial; C20 on C19 axial; hydrogen bond N21-H···O11 2.28 Å   6.9
3          C1-O2-C3-O4 -3°; O2-C3-C5-C6 -66°; O7-C8-N9-S10 -78°; C8-N9-S10-O11 8°; N9-S10-C13-Br14 52°; S10 on C13 equatorial; Br14 on C13 axial; C20 on C19 axial                                      11.1
4          C1-O2-C3-O4 0°; O2-C3-C5-C6 113°; O7-C8-N9-S10 -83°; C8-N9-S10-O11 -161°; N9-S10-C13-Br14 44°; S10 on C13 equatorial; Br14 on C13 axial; C20 on C19 axial; hydrogen bond N21-H···O11 2.25 Å  12.7
5          C1-O2-C3-O4 3°; O2-C3-C5-C6 -142°; O7-C8-N9-S10 -100°; C8-N9-S10-O11 142°; N9-S10-C13-Br14 -64°; S10 on C13 equatorial; Br14 on C13 axial; C20 on C19 axial                                  25.5